**Bonds broken and formed (computed, gas phase, 298.15 K, bond dissociation enthalpies in kJ/mol, ±2 kJ/mol)**

O=C1OCCC1CO + O (water) -> OO (hydrogen peroxide) + CC1CCOC1=O: ΔH 263.6 kJ/mol
  broken: O-C in O=C1OCCC1CO 404.8, O-H in O (water) 496.4
  formed: O-O in OO (hydrogen peroxide) 209.5, C-H in CC1CCOC1=O 428.1

O=CC1COC(=O)C1 + F (hydrogen fluoride) -> O=CF + O=C1CCCO1: ΔH -11.9 kJ/mol
  broken: C-C in O=CC1COC(=O)C1 334.8, F-H in F (hydrogen fluoride) 570.3
  formed: C-F in O=CF 504.0, C-H in O=C1CCCO1 413.0

C#CCC1(C)OCCO1 + Cl (hydrogen chloride) -> CC1(Cl)OCCO1 + C#CC (propyne): ΔH 4.6 kJ/mol
  broken: C-C in C#CCC1(C)OCCO1 313.3, Cl-H in Cl (hydrogen chloride) 431.1
  formed: C-Cl in CC1(Cl)OCCO1 356.9, C-H in C#CC (propyne) 382.9